Calculated reaction enthalpies from bond strengths (isolated molecules, 298.15 K, bond dissociation enthalpies in kcal/mol, from a machine-learned potential, ±0.5 kcal/mol)

CS(=O)(=O)C(N)(O)CCl + S -> SCCl + CS(=O)(=O)C(N)O; broken C-C in CS(=O)(=O)C(N)(O)CCl 78.8, S-H in S 90.9; formed C-S in SCCl 71.1, C-H in CS(=O)(=O)C(N)O 89.5; ΔH 169.7 - 160.6 = 9.1 kcal/mol

CS(=O)(=O)CC(N)(O)S(C)(=O)=O + Cl -> NCl + CS(=O)(=O)CC(O)S(C)(=O)=O; broken N-C in CS(=O)(=O)CC(N)(O)S(C)(=O)=O 84.4, Cl-H in Cl 103.0; formed N-Cl in NCl 61.3, C-H in CS(=O)(=O)CC(O)S(C)(=O)=O 90.8; ΔH 187.4 - 152.1 = 35.3 kcal/mol